Tautomers (computed, gas phase, 298.15 K, ±0.5 kcal/mol):

| tautomer A | tautomer B | ΔH (A to B) (kcal/mol) | ΔG (A to B) (kcal/mol) | B at equilibrium (%) |
| --- | --- | --- | --- | --- |
| CCCOC(=O)C(N)=[N+]([O-])O | CCCOC(=O)C(N)[N+](=O)[O-] | -6.2 | -6.7 | >99 |
| CCCOC(O)C(=N)[N+](=O)[O-] | CCCOC(=O)C(N)[N+](=O)[O-] | -23.5 | -23.4 | >99 |